## Computed deprotonation enthalpies (gas phase, 298.15 K, ±2 kJ/mol)

### NC1CC(c2ccccc2)OC1=O

ion formed,atom,deprotonation enthalpy (kJ/mol)
N[C-]1CC(c2ccccc2)OC1=O,C,1526
[NH-]C1CC(c2ccccc2)OC1=O,N,1575

### C#CCC1CNC1=O

ion formed,atom,deprotonation enthalpy (kJ/mol)
C#CCC1C[N-]C1=O,N,1485
C#CC[C-]1CNC1=O,C,1556
[C-]#CCC1CNC1=O,C,1564

### CC(=O)NCS

ion formed,atom,deprotonation enthalpy (kJ/mol)
CC(=O)NC[S-],S,1439
CC(=O)[N-]CS,N,1471
[CH2-]C(=O)NCS,C,1543

### CC(N)C(=O)NCC#N

ion formed,atom,deprotonation enthalpy (kJ/mol)
CC(N)C(=O)[N-]CC#N,N,1432
CC(N)C(=O)N[CH-]C#N,C,1501
C[C-](N)C(=O)NCC#N,C,1532